Conformers of F[C@@]12CCCC[C@@H]1CCNC2 (calculated, isolated molecules, atoms numbered as in the SMILES, hydrogens last, from a machine-learned potential, ±0.1 kcal/mol)

conformer	shape	relative energy (kcal/mol)
1	F1 on C2 equatorial; C11 on C2 axial; C8 on C7 equatorial; F1 on C2 axial; C3 on C2 equatorial; C6 on C7 axial	0.00
2	differs in other angles	5.91
3	differs in other angles	6.47